Tautomers, calculated (gas phase, 298.15 K, from a machine-learned potential, ±0.02 eV):

tautomer A: tautomer B, ΔH (A to B) (eV), ΔG (A to B) (eV), B at equilibrium (%)
CC(=O)OC=CC(C=O)C1CCC1: C=C(O)OC=CC(=CO)C1CCC1, 1.323, 1.362, <1
CC(=O)OC=CC(C=O)C1CCC1: C=C(O)OC=CC(C=O)C1CCC1, 1.134, 1.219, <1
CC(=O)OC=CC(C=O)C1CCC1: CC(=O)OC=CC(=CO)C1CCC1, 0.190, 0.197, <1
CC(=O)OC=CCC=O: CC(=O)OC=CC=CO, 0.154, 0.189, <1
CC(=O)OC=CCC=O: C=C(O)OC=CCC=O, 1.117, 1.142, <1
CC(=O)OC=CCC=O: C=C(O)OC=CC=CO, 1.279, 1.339, <1
CC(C)(C)C(C=O)C=Cc1ccc(N)cc1: CC(C)(C)C(C=Cc1ccc(N)cc1)=CO, 0.187, 0.223, <1
CC(C)(C)C(C=O)C=Cc1ccc(N)cc1: CC(C)(C)C(=CO)CC=C1C=CC(=N)C=C1, 1.106, 1.158, <1
CC(C)(C)C(C=O)C=Cc1ccc(N)cc1: CC(C)(C)C(C=O)CC=C1C=CC(=N)C=C1, 0.794, 0.827, <1
CC(C)(C)C=CC(C=O)CO: CC(C)(C)C=CC(=CO)CO, 0.156, 0.153, <1
CC(C)(C)C=CC(C=O)Oc1ccccc1: CC(C)(C)C=CC(=CO)Oc1ccccc1, -0.005, 0.022, 30
CC(C)C=CC(Br)C=O: CC(C)C=CC(Br)=CO, 0.055, 0.089, 3